Enthalpies of isomers of C3H5ClO4, calculated (isolated molecules, 298.15 K, ±0.016 eV)

isomer: relative enthalpy (eV)
O=C(COO)OCCl: 3.755
O=C(OCCl)C(O)O: 1.038
O=C(OCO)[C@H](O)Cl: 0.867
O=C(OCO)OCCl: 0.798
O=C(O)CC(O)(O)Cl: 0.000